Conformers (calculated, isolated molecules, atoms numbered as in the SMILES, hydrogens last, from a machine-learned potential, ±0.4 kJ/mol)

**CC(=O)/C=C(\O)c1ccco1**

conformer: shape | ΔE (kJ/mol)
1: C1-C2-C4-C5 -180°; C4-C5-O6-H16 0°; C4-C5-C7-C8 180°; hydrogen bond O6-H···O3 1.64 Å | 0.00
2: C1-C2-C4-C5 -179°; C4-C5-O6-H16 0°; C4-C5-C7-C8 0°; hydrogen bond O6-H···O3 1.61 Å | 11.14

**CC(=O)CC(=O)/C=C(\O)Cl**

1: C1-C2-C4-C5 80°; C2-C4-C5-O6 -94°; C4-C5-C7-C8 -178°; C7-C8-O9-H17 0°; hydrogen bond O9-H···O6 1.59 Å | 0.00
2: C1-C2-C4-C5 -79°; C2-C4-C5-O6 88°; C4-C5-C7-C8 178°; C7-C8-O9-H17 0°; hydrogen bond O9-H···O6 1.59 Å | 0.04
3: C1-C2-C4-C5 -79°; C2-C4-C5-O6 99°; C4-C5-C7-C8 179°; C7-C8-O9-H17 0°; hydrogen bond O9-H···O6 1.60 Å | 0.05
4: C1-C2-C4-C5 162°; C2-C4-C5-O6 -109°; C4-C5-C7-C8 -179°; C7-C8-O9-H17 1°; hydrogen bond O9-H···O6 1.59 Å | 4.73

**CC(=O)CC(=O)/C=C(/O)N(C)C**

1: C1-C2-C4-C5 66°; C2-C4-C5-O6 -54°; C4-C5-C7-C8 -22°; C7-C8-O9-H19 -18°; C7-C8-N10-C11 -33° | 0.00
2: C1-C2-C4-C5 -76°; C2-C4-C5-O6 4°; C4-C5-C7-C8 -178°; C7-C8-O9-H19 -151°; C7-C8-N10-C11 23° | 3.26
3: C1-C2-C4-C5 -46°; C2-C4-C5-O6 134°; C4-C5-C7-C8 -4°; C7-C8-O9-H19 -15°; C7-C8-N10-C11 -39° | 3.66
4: C1-C2-C4-C5 -163°; C2-C4-C5-O6 -118°; C4-C5-C7-C8 -2°; C7-C8-O9-H19 4°; C7-C8-N10-C11 -130° | 11.13